**Geometry, computed (isolated molecules, Å, at the energy minimum)**

**N#Cc1ccc([C@H](O)/C=C/C(=O)S)cc1, C11H9NO2S**

24
N#Cc1ccc([C@H](O)/C=C/C(=O)S)cc1
N -4.4364 -1.9864 -3.1405
C -3.4446 -1.6595 -2.6401
C -2.2140 -1.2581 -2.0213
C -1.2246 -0.6385 -2.7828
C -0.0316 -0.2630 -2.1779
C 0.1777 -0.4954 -0.8224
C 1.4750 -0.0796 -0.1584
O 2.0409 -1.1324 0.5994
C 1.2382 1.0838 0.7505
C 1.4861 1.0747 2.0606
C 1.2022 2.2834 2.8689
O 0.7389 3.3088 2.4357
S 1.6259 2.0599 4.5878
C -0.8199 -1.1113 -0.0654
C -2.0106 -1.4962 -0.6587
H -1.3897 -0.4622 -3.8354
H 0.7423 0.2105 -2.7674
H 2.1697 0.2424 -0.9433
H 2.1478 -1.8914 0.0221
H 0.8265 1.9780 0.2971
H 1.8994 0.2043 2.5502
H 1.2405 3.2933 4.9326
H -0.6540 -1.2892 0.9881
H -2.7857 -1.9759 -0.0792

Rotational constants (GHz): 1.220, 0.199, 0.189

**N#Cc1ccc([C@H](O)/C=C\C(=O)S)cc1, C11H9NO2S**

24
N#Cc1ccc([C@H](O)/C=C\C(=O)S)cc1
N 4.0384 -1.3719 4.2880
C 3.2710 -1.0343 3.4886
C 2.3202 -0.6179 2.4986
C 1.3451 0.3248 2.8218
C 0.4256 0.7287 1.8620
C 0.4730 0.1939 0.5788
C -0.5186 0.6063 -0.4798
O -1.3311 1.6444 0.0245
C -1.3578 -0.5792 -0.9192
C -2.1385 -0.6171 -2.0078
C -2.2898 0.5153 -2.9423
O -1.9722 1.6616 -2.7026
S -3.0033 0.0266 -4.4928
C 1.4522 -0.7488 0.2618
C 2.3747 -1.1572 1.2110
H 1.3116 0.7363 3.8200
H -0.3291 1.4618 2.0996
H 0.0418 0.9660 -1.3495
H -1.7694 2.0186 -0.7496
H -1.3217 -1.4627 -0.2924
H -2.6925 -1.5159 -2.2451
H -2.9660 1.2635 -5.0009
H 1.4991 -1.1613 -0.7384
H 3.1372 -1.8817 0.9655

Rotational constants (GHz): 2.085, 0.187, 0.177

**N#Cc1ccc([C@H](O)/C=C/C=O)cc1, C11H9NO2**

23
N#Cc1ccc([C@H](O)/C=C/C=O)cc1
N -0.5603 -5.1116 -2.1998
C -0.5011 -4.0020 -1.8736
C -0.4302 -2.6272 -1.4701
C -1.0558 -2.2153 -0.2907
C -0.9859 -0.8858 0.0898
C -0.2993 0.0420 -0.6941
C -0.2294 1.4791 -0.2322
O 0.3160 2.2591 -1.2829
C 0.6229 1.5871 0.9977
C 0.1720 1.9803 2.1932
C 1.0742 2.0474 3.3519
O 0.7198 2.3808 4.4596
C 0.3241 -0.3733 -1.8665
C 0.2591 -1.7053 -2.2563
H -1.5878 -2.9352 0.3135
H -1.4668 -0.5658 1.0050
H -1.2435 1.8158 0.0063
H 0.3543 3.1709 -0.9866
H 1.6676 1.3190 0.8692
H -0.8625 2.2565 2.3583
H 2.1237 1.7697 3.1485
H 0.8504 0.3468 -2.4730
H 0.7386 -2.0330 -3.1671

Rotational constants (GHz): 1.409, 0.298, 0.258

**NC(=O)C(=O)/C=C/[C@H](O)C(F)(F)F, C6H6F3NO3**

19
NC(=O)C(=O)/C=C/[C@H](O)C(F)(F)F
N -0.8618 -3.1602 -2.4900
C -0.7513 -2.6114 -1.2677
O -1.1078 -3.1200 -0.2230
C -0.1044 -1.2188 -1.2991
O 0.2415 -0.7392 -2.3604
C 0.0473 -0.5527 0.0085
C 0.5827 0.6677 0.0612
C 0.7834 1.4248 1.3318
O 0.2893 0.6901 2.4159
C 0.0895 2.7826 1.2568
F 0.6213 3.5328 0.2884
F -1.2144 2.6798 1.0331
F 0.2515 3.4404 2.4146
H -0.5382 -2.6436 -3.2873
H -1.2781 -4.0665 -2.5885
H -0.2868 -1.0788 0.8885
H 0.8995 1.1544 -0.8535
H 1.8501 1.6523 1.4449
H 0.4867 1.1661 3.2258

Rotational constants (GHz): 1.884, 0.331, 0.305